Bonds broken and formed (calculated, gas phase, 298.15 K, bond dissociation enthalpies in kJ/mol, ±2 kJ/mol)

C=CC1CCC1CC + CCl (chloromethane) → C=CC (propene) + CCC1CCC1Cl; broken C-C in C=CC1CCC1CC 428, C-Cl in CCl (chloromethane) 350; formed C-C in C=CC (propene) 423, C-Cl in CCC1CCC1Cl 369; ΔH 778 - 792 = -14 kJ/mol